Computed geometry (gas phase, Å, at the energy minimum)

22
C8H10N2OS
O -2.818 0.144 1.657
H -0.548 -1.447 -2.752
C -0.121 1.880 0.495
C -0.012 -1.089 -1.883
C 0.303 0.603 -0.177
H -2.303 2.633 3.378
N -2.374 1.079 1.037
C -0.375 0.114 -1.292
N 1.452 -3.020 -1.994
H 1.926 -3.668 -1.388
H -0.727 0.901 2.356
H 0.730 -3.477 -2.525
C 1.357 -0.154 0.332
H 2.556 -1.923 0.156
H 0.743 2.398 0.912
C 1.044 -1.841 -1.367
C -1.106 1.614 1.625
H -1.202 0.678 -1.703
H -0.595 2.552 -0.223
C 1.728 -1.357 -0.250
H 1.903 0.204 1.197
S -1.559 3.177 2.408

Structure: Nc1ccc(C[C@@H](S)N=O)cc1

18
C5H9NO3
H 1.672 0.753 -2.176
H -0.267 -1.474 0.140
O -2.179 -0.081 -0.769
H -2.669 1.329 0.563
C -0.761 0.381 1.124
H -0.299 1.363 1.266
H 1.884 0.671 0.264
C 0.239 -0.653 0.656
O 0.175 -0.585 -2.347
N 0.961 -1.349 1.772
H 2.045 -0.936 -0.449
C 0.825 0.406 -1.586
H 0.170 1.269 -1.427
C 1.342 -0.125 -0.256
O 0.685 -0.968 2.881
H -1.148 0.113 2.113
C -1.954 0.557 0.234
H -0.721 -0.671 -2.002

Structure: O=CC[C@@H](CCO)N=O

11
C3H4ClNO2
H -1.591 0.536 -0.188
H -0.323 -1.485 0.779
C -0.731 0.585 0.475
N -0.062 1.904 0.146
H 1.342 -1.611 -1.251
C 0.493 -0.927 -1.090
Cl -1.324 0.795 2.130
O 1.069 1.773 -0.234
H 1.096 -0.461 0.907
C 0.173 -0.612 0.349
O -0.142 -0.497 -2.022

Structure: O=CC[C@@H](Cl)N=O

13
C3H4N2O4
O -2.497 -0.900 0.570
H -0.492 1.367 -0.728
C 1.079 1.294 0.715
N -1.734 -1.074 -0.339
H -1.029 1.151 0.937
O 0.867 -0.319 -1.941
H -0.020 -1.194 0.913
C -0.271 0.854 0.208
O 0.745 -2.320 -1.099
C -0.335 -0.639 0.034
H 1.225 2.383 0.797
O 1.948 0.521 1.028
N 0.515 -1.125 -1.095

Structure: O=CC[C@@H](N=O)[N+](=O)[O-]

9
C2H3BrClNO
Cl 1.735 -0.880 1.081
H 1.399 0.668 -0.664
O -1.439 0.847 1.764
C 0.928 -0.270 -0.386
H 1.058 -1.005 -1.173
C -0.531 -0.056 -0.087
H -1.046 -0.935 0.291
Br -1.425 0.539 -1.694
N -0.678 1.092 0.867

Structure: O=N[C@@H](Br)CCl

22
C9H7BrF3NO
F 3.937 -1.648 -0.374
C 0.584 0.973 -0.297
F 2.769 -2.124 -2.113
Br -3.542 -0.141 -0.088
H 0.540 1.990 -0.665
C -1.446 1.453 1.113
H 2.303 0.466 -1.477
O -2.418 1.609 -2.114
H -1.057 2.467 1.223
C -0.284 -0.778 1.100
H -3.384 2.236 0.571
N -2.189 2.193 -1.096
C 0.709 -1.639 0.648
C -2.644 1.545 0.168
C 2.733 -2.081 -0.775
F 2.601 -3.336 -0.339
C 1.577 0.120 -0.756
C 1.635 -1.187 -0.281
H -1.816 1.132 2.085
H 0.760 -2.653 1.014
C -0.359 0.532 0.633
H -1.011 -1.130 1.820

Structure: O=N[C@@H](Br)Cc1ccc(C(F)(F)F)cc1